Isomers (computed, isolated molecules, 298.15 K):

C11H15N7O (±0.04 eV):

isomer: enthalpy above the lowest of these (eV)
Cc1c(C(C)C)nnc(NC(=O)c2cn[nH]n2)c1N: 0.000
CN[C@H](N)c1cc(/C(N)=N/c2ncno2)cc(C)n1: 0.117
NC(=O)[C@H]1NCC[C@H]2[C@@H]1N[C@@H]2/N=C/c1ccnnn1: 2.053
Cc1cnc([C@H](CN)c2nnncc2CCO)nn1: 2.436

C7H7F2NO (±0.02 eV):

CC#CC[C@](O)(C#N)C(F)F: 0.000
C=CCc1cc(C(F)F)on1: 0.121

C11H7ClN4O5S (±0.014 eV):

O=C(O)Oc1c(NC(=O)c2ccsn2)cc(/C=N/O)nc1Cl: 0.000
O=C(O)Oc1c(NC(=O)c2ccsn2)cc(/C=N\O)nc1Cl: 0.073

C12H19N5O2S (±0.04 eV):

CS[C@]1(C(=O)Oc2ncnc(N)n2)CCC[C@@H](C)NC1: 0.000
O=C(O)[C@H]1CC[C@H]2[C@H](Nc3ncns3)NCN[C@@H]2CC1: 0.169
O=C(N[C@H]1NC[C@H]2CCSCCC[C@@H]21)Oc1nnc[nH]1: 0.949
C[C@H]1N[C@H]2CCOC[C@H](O/C=C/n3ncnn3)C[C@H]2S1: 3.591